Calculated reaction enthalpies from bond strengths (gas phase, 298.15 K, bond dissociation enthalpies in kJ/mol, ±2 kJ/mol)

OOCCC(F)(F)F + OO → OC(F)(F)F + OCCOO; broken C-C in OOCCC(F)(F)F 423, O-O in OO 210; formed C-O in OC(F)(F)F 480, C-O in OCCOO 401; ΔH 633 - 881 = -248 kJ/mol